## Reaction energies (computed, gas phase, 298.15 K, machine-learned potential, ±0.7 kcal/mol)

reaction: type | reaction enthalpy (kcal/mol)
- Nc1nc2ccc(S)cc2[nH]1 + chlorine, ClCl -> Nc1nc2c(Cl)cc(S)cc2[nH]1 + hydrogen chloride, Cl: chlorination of the aromatic ring | -28.2
- Nc1nc2ccc(S)cc2[nH]1 + nitric acid, O[N+](=O)[O-] -> Nc1nc2cc([N+](=O)[O-])c(S)cc2[nH]1 + water, O: nitration of the aromatic ring with nitric acid | -28.0
- N#CC(N)CN + methane, C -> acetonitrile, CC#N + NCCN: exchange of groups with methane | 3.8
- N#CC(N)CN + water, O -> NCC(N)C(N)=O: addition of water to the C≡N bond | -21.4
- NC(N)C(=O)OCCc1ccccc1 + nitric acid, O[N+](=O)[O-] -> NC(N)C(=O)OCCc1ccc([N+](=O)[O-])cc1 + water, O: nitration of the aromatic ring with nitric acid | -29.1
- NC(N)C(=O)OCCc1ccccc1 + methane, C -> CCOC(=O)C(N)N + toluene, Cc1ccccc1: exchange of groups with methane | 4.0
- CC(=O)c1c[nH]c2cc(C(C)C)ccc12 + hydrogen cyanide, C#N -> CC(C)c1ccc2c(C(C)(O)C#N)c[nH]c2c1: addition of hydrogen cyanide to the carbonyl group | -6.7
- CC(=O)c1c[nH]c2cc(C(C)C)ccc12 + methanol, CO -> COC(C)(O)c1c[nH]c2cc(C(C)C)ccc12: addition of methanol to the carbonyl group | -5.5
- CS(=O)(=O)CCOO + methane, C -> CCOO + dimethyl sulfone, CS(C)(=O)=O: exchange of groups with methane | 3.4
- CS(=O)(=O)CCOO + hydrogen, [H][H] -> CS(=O)(=O)CCO + water, O: reduction of the hydroperoxide with hydrogen | -76.2
- Cc1cccc(C=CCS)c1 + bromine, BrBr -> Cc1cccc(C(Br)C(Br)CS)c1: addition of bromine to the C=C bond | -26.5
- Cc1cccc(C=CCS)c1 + chlorine, ClCl -> SCC=Cc1cccc(CCl)c1 + hydrogen chloride, Cl: chlorination of a saturated carbon | -26.1